# Conformers (computed, gas phase, atoms numbered as in the SMILES, hydrogens last, from a machine-learned potential, ±0.4 kJ/mol)

## NC[C@@H]1CC[C@H](O)C1=O

conformer: shape | energy above the lowest (kJ/mol)
1: H10-N1-C2-C3 -164°; N1-C2-C3-C4 58°; C5-C6-O7-H20 -131°; hydrogen bond O7-H···O9 2.18 Å | 0.0
2: H10-N1-C2-C3 63°; N1-C2-C3-C4 -179°; C5-C6-O7-H20 -141°; hydrogen bond O7-H···O9 2.23 Å | 2.7
3: H10-N1-C2-C3 -72°; N1-C2-C3-C4 -67°; C5-C6-O7-H20 -139°; hydrogen bond O7-H···O9 2.23 Å | 3.6
4: H10-N1-C2-C3 -60°; N1-C2-C3-C4 -70°; C5-C6-O7-H20 -138°; hydrogen bond O7-H···O9 2.23 Å | 5.8
5: H10-N1-C2-C3 77°; N1-C2-C3-C4 62°; C5-C6-O7-H20 -160° | 7.1

## C=Cc1cc(C=O)[nH]n1

1: C1-C2-C3-C4 0°; C4-C5-C6-O7 180° | 0.0
2: C1-C2-C3-C4 180°; C4-C5-C6-O7 -180° | 2.9
3: C1-C2-C3-C4 0°; C4-C5-C6-O7 0° | 11.7
4: C1-C2-C3-C4 -180°; C4-C5-C6-O7 0° | 14.4

## CC(=O)O/C=C(/O)Cc1ccc(N)cc1

1: C1-C2-O4-C5 180°; C2-O4-C5-C6 -179°; C5-C6-O7-H20 -153°; C5-C6-C8-C9 129°; C6-C8-C9-C10 105° | 0.0
2: C1-C2-O4-C5 -180°; C2-O4-C5-C6 -176°; C5-C6-O7-H20 -152°; C5-C6-C8-C9 130°; C6-C8-C9-C10 111° | 0.1
3: C1-C2-O4-C5 180°; C2-O4-C5-C6 -179°; C5-C6-O7-H20 -4°; C5-C6-C8-C9 104°; C6-C8-C9-C10 -94° | 3.2
4: C1-C2-O4-C5 -178°; C2-O4-C5-C6 -177°; C5-C6-O7-H20 5°; C5-C6-C8-C9 -103°; C6-C8-C9-C10 -96° | 3.3
5: C1-C2-O4-C5 -178°; C2-O4-C5-C6 -174°; C5-C6-O7-H20 6°; C5-C6-C8-C9 -103°; C6-C8-C9-C10 -84° | 3.4